**Computed bond strengths (isolated molecules, 298.15 K, some bonds left out, from a machine-learned potential, ±0.02 eV)**

COC(=O)CC=[N+]=[N-]:

bond	radicals formed	bond dissociation enthalpy (eV)
C-O	methoxy radical (C[O]) + [N-]=[N+]=CC[C]=O	4.319
C-C	CO[C]=O + [CH2]C=[N+]=[N-]	3.211
C-C	[CH2]C(=O)OC + [CH]=[N+]=[N-]	3.513
C-H	[CH2]OC(=O)CC=[N+]=[N-] + hydrogen atom ([H])	4.324
C-H	COC(=O)[CH]C=[N+]=[N-] + hydrogen atom ([H])	3.289
C-H	COC(=O)C[C]=[N+]=[N-] + hydrogen atom ([H])	4.189

O=NOCC(=O)CS:

bond	radicals formed	bond dissociation enthalpy (eV)
N-O	[N]=O + [O]CC(=O)CS	1.702
C-O	[O]N=O + [CH2]C(=O)CS	2.206
C-C	[CH2]ON=O + O=[C]CS	3.429
C-C	O=[C]CON=O + [CH2]S	3.351
C-S	[CH2]C(=O)CON=O + sulfanyl radical ([SH])	2.910
C-H	O=NOCC(=O)[CH]S + hydrogen atom ([H])	3.474
S-H	O=NOCC(=O)C[S] + hydrogen atom ([H])	3.805

NC(CCl)C[N+](=O)[O-]:

bond	radicals formed	bond dissociation enthalpy (eV)
C-N	amino radical ([NH2]) + O=[N+]([O-])C[CH]CCl	3.770
C-C	N[CH]C[N+](=O)[O-] + [CH2]Cl	3.420
C-Cl	[CH2]C(N)C[N+](=O)[O-] + chlorine atom ([Cl])	3.723
C-C	N[CH]CCl + [CH2][N+](=O)[O-]	3.495
N-H	[NH]C(CCl)C[N+](=O)[O-] + hydrogen atom ([H])	4.487
C-H	N[C](CCl)C[N+](=O)[O-] + hydrogen atom ([H])	3.796
C-H	NC([CH]Cl)C[N+](=O)[O-] + hydrogen atom ([H])	4.275
C-H	NC([CH][N+](=O)[O-])CCl + hydrogen atom ([H])	4.204
C-N	[CH2]C(N)CCl + O=[N+][O-]	2.647

N#CC1CCOC1:

bond	radicals formed	bond dissociation enthalpy (eV)
C-C	[C]#N + [CH]1CCOC1	5.107
C-H	N#C[C]1CCOC1 + hydrogen atom ([H])	3.891
C-H	N#CC1[CH]COC1 + hydrogen atom ([H])	4.305
C-H	N#CC1C[CH]OC1 + hydrogen atom ([H])	4.084
C-H	N#CC1[CH]OCC1 + hydrogen atom ([H])	4.105

CSc1ccnc(C)n1:

bond	radicals formed	bond dissociation enthalpy (eV)
C-S	methyl radical ([CH3]) + Cc1nccc([S])n1	3.343
C-S	C[S] + Cc1n[c]ccn1	3.669
C-C	CSc1ccn[c]n1 + methyl radical ([CH3])	4.438
C-H	[CH2]Sc1ccnc(C)n1 + hydrogen atom ([H])	4.122
C-H	CSc1[c]cnc(C)n1 + hydrogen atom ([H])	4.984
C-H	CSc1c[c]nc(C)n1 + hydrogen atom ([H])	4.632
C-H	[CH2]c1nccc(SC)n1 + hydrogen atom ([H])	4.010

OCCC=CCBr:

bond	radicals formed	bond dissociation enthalpy (eV)
C-O	hydroxyl radical ([OH]) + [CH2]CC=CCBr	4.143
C-C	[CH2]O + [CH2]C=CCBr	3.136
C-C	[CH2]CO + [CH]=CCBr	4.479
C-C	[CH]=CCCO + [CH2]Br	4.406
C-Br	[CH2]C=CCCO + bromine atom ([Br])	2.471
O-H	[O]CCC=CCBr + hydrogen atom ([H])	4.605
C-H	O[CH]CC=CCBr + hydrogen atom ([H])	4.115
C-H	OC[CH]C=CCBr + hydrogen atom ([H])	3.771
C-H	OCC[C]=CCBr + hydrogen atom ([H])	4.708
C-H	OCCC=[C]CBr + hydrogen atom ([H])	4.794
C-H	OCCC=C[CH]Br + hydrogen atom ([H])	3.772

CC(C)(N)O:

bond	radicals formed	bond dissociation enthalpy (eV)
C-C	methyl radical ([CH3]) + C[C](N)O	3.744
C-N	C[C](C)O + amino radical ([NH2])	3.825
C-O	C[C](C)N + hydroxyl radical ([OH])	4.108
C-H	[CH2]C(C)(N)O + hydrogen atom ([H])	4.451
N-H	CC(C)([NH])O + hydrogen atom ([H])	4.451
O-H	CC(C)(N)[O] + hydrogen atom ([H])	4.549

FC(F)c1ccon1:

bond	radicals formed	bond dissociation enthalpy (eV)
C-F	fluorine atom ([F]) + F[CH]c1ccon1	4.772
C-C	F[CH]F + [c]1ccon1	4.740
C-H	F[C](F)c1ccon1 + hydrogen atom ([H])	4.495
C-H	FC(F)c1[c]con1 + hydrogen atom ([H])	5.324
C-H	FC(F)c1c[c]on1 + hydrogen atom ([H])	5.183